Bond dissociation enthalpies, computed (gas phase, 298.15 K, machine-learned potential, ±2 kJ/mol):

C#Cc1cccnc1N(C)C

bond	radicals formed	bond dissociation enthalpy (kJ/mol)
C-C	[C]#C + CN(C)c1[c]cccn1	568.1
C-N	C#Cc1[c]nccc1 + C[N]C	397.1
C-N	C#Cc1cccnc1[N]C + [CH3]	303.7
C-H	[C]#Cc1cccnc1N(C)C + [H]	515.8
C-H	C#Cc1[c]ccnc1N(C)C + [H]	473.1
C-H	C#Cc1c[c]cnc1N(C)C + [H]	478.7
C-H	C#Cc1cc[c]nc1N(C)C + [H]	447.7
C-H	C#Cc1cccnc1N([CH2])C + [H]	386.0

C#Cc1cccnc1O

bond	radicals formed	bond dissociation enthalpy (kJ/mol)
C-C	[C]#C + Oc1[c]cccn1	588.0
C-O	C#Cc1[c]nccc1 + [OH]	481.7
C-H	[C]#Cc1cccnc1O + [H]	543.5
C-H	C#Cc1[c]ccnc1O + [H]	476.7
C-H	C#Cc1c[c]cnc1O + [H]	480.4
C-H	C#Cc1cc[c]nc1O + [H]	455.5
O-H	C#Cc1cccnc1[O] + [H]	399.6

C#Cc1cccnc1OC(C)=O

bond	radicals formed	bond dissociation enthalpy (kJ/mol)
C-C	[C]#C + CC(=O)Oc1[c]cccn1	587.4
C-O	C#Cc1[c]nccc1 + CC([O])=O	414.5
C-O	C#Cc1cccnc1[O] + C[C]=O	332.6
C-C	C#Cc1cccnc1O[C]=O + [CH3]	391.4
C-H	[C]#Cc1cccnc1OC(C)=O + [H]	549.5
C-H	C#Cc1[c]ccnc1OC(C)=O + [H]	476.9
C-H	C#Cc1c[c]cnc1OC(C)=O + [H]	478.5
C-H	C#Cc1cc[c]nc1OC(C)=O + [H]	454.7
C-H	C#Cc1cccnc1OC([CH2])=O + [H]	413.6